## Proton affinities of C#CC1=CC(c2ccc(N)cc2)C1 (computed, isolated molecules, 298.15 K, ±2 kJ/mol)

| ion formed | atom | proton affinity (kJ/mol) |
| --- | --- | --- |
| C#CC1=CC(c2ccc([NH3+])cc2)C1 | N | 888 |